Relaxed molecules, calculated positions (Å). Atoms in no particular order

atom x y z
H1 6.031 1.353 -4.405
H2 -5.119 -1.684 2.277
Si3 -3.123 -0.319 1.734
H4 -3.052 2.009 2.580
C5 -3.644 0.095 -0.015
C6 -0.095 -0.823 0.393
C7 4.917 0.583 -2.776
C8 1.786 0.041 -0.948
H9 3.219 1.685 -2.417
H10 4.747 2.457 -3.867
C11 3.004 -0.148 -1.483
H12 -4.376 0.904 -0.014
H13 -4.366 -1.066 3.746
C14 -2.339 1.182 2.529
H15 1.655 -1.907 -0.024
H16 -5.360 -0.004 2.751
C17 -0.733 -1.862 1.172
H18 6.218 2.254 -2.905
H19 1.264 0.981 -1.103
H20 -2.269 -2.654 2.305
H21 -4.099 -0.771 -0.497
O22 5.513 -0.461 -2.614
C23 -1.947 -1.772 1.756
H24 -2.015 0.955 3.545
H25 -1.466 1.529 1.975
N26 3.667 0.803 -2.248
H27 -0.625 0.113 0.254
H28 3.565 -1.063 -1.359
C29 5.499 1.742 -3.543
H30 -0.157 -2.777 1.275
C31 1.125 -0.970 -0.164
H32 -2.799 0.409 -0.630
C33 -4.631 -0.815 2.719

Bonds of each atom but hydrogen, with their lengths:
Si3: C5 1.871, C14 1.871, C23 1.869, C33 1.868
C5: Si3 1.871, H12 1.091, H21 1.091, H32 1.091
C6: C17 1.447, H27 1.085, C31 1.349
C7: O22 1.213, N26 1.375, C29 1.507
C8: C11 1.344, H19 1.086, C31 1.440
C11: C8 1.344, N26 1.389, H28 1.080
C14: Si3 1.871, H4 1.093, H24 1.090, H25 1.091
C17: C6 1.447, C23 1.350, H30 1.086
O22: C7 1.213
C23: Si3 1.869, C17 1.350, H20 1.088
N26: C7 1.375, H9 1.004, C11 1.389
C29: H1 1.085, C7 1.507, H10 1.087, H18 1.089
C31: C6 1.349, C8 1.440, H15 1.086
C33: H2 1.090, Si3 1.868, H13 1.090, H16 1.091

Double bonds: C6=C31, C7=O22, C8=C11, C17=C23

C11=C8 E: N26 and C31 on opposite sides
C31=C6 E: C8 and C17 on opposite sides
C17=C23 Z: C6 and Si3 on the same side

SMILES: CC(=O)N/C=C/C=C/C=C\[Si](C)(C)C

Atoms in the order of the SMILES: C29, C7, O22, N26, C11, C8, C31, C6, C17, C23, Si3, C14, C33, C5

---

atom x y z
C1 -2.109 0.072 -1.273
H2 -0.258 0.705 1.791
N3 -0.851 0.565 0.980
H4 -2.283 1.132 -1.108
C5 1.286 -0.317 0.002
H6 -2.680 -0.492 -0.538
H7 1.371 -1.375 -0.262
C8 2.118 -0.092 1.233
H9 1.771 0.211 -0.824
O10 -0.717 -0.228 -1.158
H11 3.171 -0.401 1.116
H12 -2.385 -0.215 -2.280
O13 1.737 0.372 2.280
C14 -0.170 0.062 0.041

Bonds of each atom but hydrogen, with their lengths:
C1: H4 1.087, H6 1.088, O10 1.429, H12 1.083
N3: H2 1.014, C14 1.264
C5: H7 1.094, C8 1.503, H9 1.094, C14 1.505
C8: C5 1.503, H11 1.104, O13 1.207
O10: C1 1.429, C14 1.349
O13: C8 1.207
C14: N3 1.264, C5 1.505, O10 1.349

Double bonds: N3=C14, C8=O13

SMILES: COC(=N)CC=O

Atoms in the order of the SMILES: C1, O10, C14, N3, C5, C8, O13